Conformers (calculated, isolated molecules, atoms numbered as in the SMILES, hydrogens last, machine-learned potential, ±0.004 eV):

Fc1ccc(/C(=C/CCl)C2CC2)cc1

| conformer | shape | ΔE (eV) |
| --- | --- | --- |
| 1 | C4-C5-C6-C7 -33°; C6-C7-C8-Cl9 -112°; C5-C6-C10-C11 -52° | 0.000 |
| 2 | C4-C5-C6-C7 -144°; C6-C7-C8-Cl9 -107°; C5-C6-C10-C11 115° | 0.036 |
| 3 | C4-C5-C6-C7 39°; C6-C7-C8-Cl9 -95°; C5-C6-C10-C11 35° | 0.036 |
| 4 | C4-C5-C6-C7 135°; C6-C7-C8-Cl9 -102°; C5-C6-C10-C11 -150° | 0.143 |

Fc1ccc(/C(=C\CCl)C2CC2)cc1

| conformer | shape | ΔE (eV) |
| --- | --- | --- |
| 1 | C4-C5-C6-C7 -49°; C6-C7-C8-Cl9 109°; C5-C6-C10-C11 166° | 0.000 |
| 2 | C4-C5-C6-C7 127°; C6-C7-C8-Cl9 107°; C5-C6-C10-C11 -153° | 0.024 |
| 3 | C4-C5-C6-C7 -69°; C6-C7-C8-Cl9 -116°; C5-C6-C10-C11 -87° | 0.074 |

CO/C=C/C=N/[C@H]1CO1

| conformer | shape | ΔE (eV) |
| --- | --- | --- |
| 1 | C1-O2-C3-C4 0°; C3-C4-C5-N6 180°; C5-N6-C7-C8 -78° | 0.000 |
| 2 | C1-O2-C3-C4 0°; C3-C4-C5-N6 179°; C5-N6-C7-C8 151° | 0.059 |
| 3 | C1-O2-C3-C4 175°; C3-C4-C5-N6 -180°; C5-N6-C7-C8 -79° | 0.099 |
| 4 | C1-O2-C3-C4 0°; C3-C4-C5-N6 -3°; C5-N6-C7-C8 -78° | 0.112 |
| 5 | C1-O2-C3-C4 177°; C3-C4-C5-N6 179°; C5-N6-C7-C8 153° | 0.164 |

CC(=O)OBCCO

| conformer | shape | ΔE (eV) |
| --- | --- | --- |
| 1 | C1-C2-O4-B5 -148°; C2-O4-B5-C6 15°; O4-B5-C6-C7 -110°; B5-C6-C7-O8 44°; C6-C7-O8-H17 46°; hydrogen bond O8-H···O3 2.03 Å | 0.000 |
| 2 | C1-C2-O4-B5 -150°; C2-O4-B5-C6 -171°; O4-B5-C6-C7 -139°; B5-C6-C7-O8 58°; C6-C7-O8-H17 -176° | 0.044 |
| 3 | C1-C2-O4-B5 -161°; C2-O4-B5-C6 -177°; O4-B5-C6-C7 140°; B5-C6-C7-O8 -58°; C6-C7-O8-H17 176° | 0.061 |
| 4 | C1-C2-O4-B5 -158°; C2-O4-B5-C6 -175°; O4-B5-C6-C7 166°; B5-C6-C7-O8 -61°; C6-C7-O8-H17 73° | 0.091 |
| 5 | C1-C2-O4-B5 157°; C2-O4-B5-C6 175°; O4-B5-C6-C7 -156°; B5-C6-C7-O8 -171°; C6-C7-O8-H17 -58° | 0.097 |

C=C(n1cncn1)S(N)(=O)=O

| conformer | shape | ΔE (eV) |
| --- | --- | --- |
| 1 | C1-C2-N3-C4 -44°; C1-C2-S8-N9 -118°; C2-S8-N9-H16 -55°; hydrogen bond N9-H···N7 2.27 Å | 0.000 |
| 2 | C1-C2-N3-C4 -149°; C1-C2-S8-N9 -116°; C2-S8-N9-H16 103° | 0.061 |
| 3 | C1-C2-N3-C4 35°; C1-C2-S8-N9 114°; C2-S8-N9-H16 83° | 0.090 |
| 4 | C1-C2-N3-C4 -179°; C1-C2-S8-N9 0°; C2-S8-N9-H16 -114° | 0.138 |
| 5 | C1-C2-N3-C4 -44°; C1-C2-S8-N9 14°; C2-S8-N9-H16 108° | 0.294 |

COc1ccc(/C=N/OC(=O)CB(O)O)cc1

| conformer | shape | ΔE (eV) |
| --- | --- | --- |
| 1 | C1-O2-C3-C4 -1°; C5-C6-C7-N8 1°; C7-N8-O9-C10 -178°; N8-O9-C10-O11 1°; O9-C10-C12-B13 -148°; hydrogen bond O14-H···O11 1.92 Å | 0.000 |
| 2 | C1-O2-C3-C4 0°; C5-C6-C7-N8 0°; C7-N8-O9-C10 -180°; N8-O9-C10-O11 1°; O9-C10-C12-B13 -152°; hydrogen bond O14-H···O11 1.92 Å | 0.000 |
| 3 | C1-O2-C3-C4 0°; C5-C6-C7-N8 3°; C7-N8-O9-C10 178°; N8-O9-C10-O11 171°; O9-C10-C12-B13 64° | 0.111 |
| 4 | C1-O2-C3-C4 -179°; C5-C6-C7-N8 1°; C7-N8-O9-C10 -171°; N8-O9-C10-O11 3°; O9-C10-C12-B13 65° | 0.222 |
| 5 | C1-O2-C3-C4 1°; C5-C6-C7-N8 175°; C7-N8-O9-C10 -178°; N8-O9-C10-O11 -176°; O9-C10-C12-B13 -56° | 0.232 |